# Heats of reaction (calculated, isolated molecules, 298.15 K, machine-learned potential, ±0.8 kcal/mol)

| reaction | type | ΔH (kcal/mol) |
| --- | --- | --- |
| NC(=O)c1cc(F)cc(C=O)c1 + CN (methylamine) → CN=Cc1cc(F)cc(C(N)=O)c1 + O (water) | imine formation with methylamine | -6.1 |
| NC(=O)c1cc(F)cc(C=O)c1 + O[N+](=O)[O-] (nitric acid) → NC(=O)c1cc(C=O)cc(F)c1[N+](=O)[O-] + O (water) | nitration of the aromatic ring with nitric acid | -19.1 |
| NC(=O)c1cc(F)cc(C=O)c1 + O (water) → N (ammonia) + O=Cc1cc(F)cc(C(=O)O)c1 | hydrolysis of the C(=O)-N bond | 0.4 |
| NC(=O)c1cc(F)cc(C=O)c1 + ClCl (chlorine) → NC(=O)c1cc(C=O)cc(F)c1Cl + Cl (hydrogen chloride) | chlorination of the aromatic ring | -23.9 |
| NC(=O)c1cc(N)cc(C2CC2)c1 + ClCl (chlorine) → NC(=O)c1cc(N)cc(C2CC2)c1Cl + Cl (hydrogen chloride) | chlorination of the aromatic ring | -26.0 |
| NC(=O)c1cc(N)cc(C2CC2)c1 + ClCl (chlorine) → NC(=O)c1cc(N)cc(C2(Cl)CC2)c1 + Cl (hydrogen chloride) | chlorination of a saturated carbon | -28.4 |
| NC(=O)c1cc(N)cc(C2CC2)c1 + C (methane) → Cc1cc(N)cc(C2CC2)c1 + NC=O (formamide) | exchange of groups with methane | 8.9 |
| NC(=O)c1cc(N)cc(C2CC2)c1 + ClCl (chlorine) → NC(=O)c1cc(N)c(Cl)c(C2CC2)c1 + Cl (hydrogen chloride) | chlorination of the aromatic ring | -30.1 |
| NCc1cc(C(=O)O)cc(C(F)(F)F)c1 + O[N+](=O)[O-] (nitric acid) → NCc1cc(C(F)(F)F)cc(C(=O)O)c1[N+](=O)[O-] + O (water) | nitration of the aromatic ring with nitric acid | -20.9 |
| NCc1cc(C(=O)O)cc(C(F)(F)F)c1 + C (methane) → Cc1cc(CN)cc(C(=O)O)c1 + FC(F)F (fluoroform) | exchange of groups with methane | 5.1 |
| NCc1cc(C(=O)O)cc(C(F)(F)F)c1 + ClCl (chlorine) → NCc1cc(C(=O)O)cc(C(F)(F)F)c1Cl + Cl (hydrogen chloride) | chlorination of the aromatic ring | -26.0 |
| NCc1cc(C(=O)O)cc(C(F)(F)F)c1 + O[N+](=O)[O-] (nitric acid) → NCc1cc(C(=O)O)c([N+](=O)[O-])c(C(F)(F)F)c1 + O (water) | nitration of the aromatic ring with nitric acid | -17.1 |
| NCc1cc(C(=O)O)cc([N+](=O)[O-])c1 + C (methane) → Cc1cc(CN)cc([N+](=O)[O-])c1 + O=CO (formic acid) | exchange of groups with methane | 8.8 |
| NCc1cc(C(=O)O)cc([N+](=O)[O-])c1 → NCc1cccc([N+](=O)[O-])c1 + O=C=O (carbon dioxide) | loss of carbon dioxide | -4.9 |
| NCc1cc(C(=O)O)cc([N+](=O)[O-])c1 + ClCl (chlorine) → NC(Cl)c1cc(C(=O)O)cc([N+](=O)[O-])c1 + Cl (hydrogen chloride) | chlorination of a saturated carbon | -32.5 |
| NCc1cc(C(=O)O)cc([N+](=O)[O-])c1 + ClCl (chlorine) → NCc1cc(C(=O)O)cc([N+](=O)[O-])c1Cl + Cl (hydrogen chloride) | chlorination of the aromatic ring | -22.1 |
| NCc1cc(C(N)=O)cc(-c2ccccc2)c1 + ClCl (chlorine) → NC(=O)c1cc(-c2ccccc2)cc(C(N)Cl)c1 + Cl (hydrogen chloride) | chlorination of a saturated carbon | -33.9 |
| NCc1cc(C(N)=O)cc(-c2ccccc2)c1 + O[N+](=O)[O-] (nitric acid) → NCc1cc(C(N)=O)cc(-c2ccccc2)c1[N+](=O)[O-] + O (water) | nitration of the aromatic ring with nitric acid | -25.5 |
| NCc1cc(C(N)=O)cc(-c2ccccc2)c1 + C (methane) → CN (methylamine) + Cc1cc(C(N)=O)cc(-c2ccccc2)c1 | exchange of groups with methane | 4.4 |
| NCc1cc(C(N)=O)cc(-c2ccccc2)c1 + ClCl (chlorine) → NCc1cc(C(N)=O)cc(-c2ccccc2)c1Cl + Cl (hydrogen chloride) | chlorination of the aromatic ring | -27.5 |
| NCc1cc(Cl)cc(Br)c1 + Cl (hydrogen chloride) → NCc1cc(Cl)cc(Cl)c1 + Br (hydrogen bromide) | exchange of bromine for chlorine | 1.1 |
| NCc1cc(Cl)cc(Br)c1 + O[N+](=O)[O-] (nitric acid) → NCc1cc(Cl)c([N+](=O)[O-])c(Br)c1 + O (water) | nitration of the aromatic ring with nitric acid | -20.5 |
| NCc1cc(Cl)cc(Br)c1 + ClCl (chlorine) → NC(Cl)c1cc(Cl)cc(Br)c1 + Cl (hydrogen chloride) | chlorination of a saturated carbon | -33.2 |
| NCc1cc(Cl)cc(Br)c1 + ClCl (chlorine) → NCc1cc(Cl)c(Cl)c(Br)c1 + Cl (hydrogen chloride) | chlorination of the aromatic ring | -25.2 |
| NCc1cc(N)cc(Br)c1 + O[N+](=O)[O-] (nitric acid) → NCc1cc(N)cc(Br)c1[N+](=O)[O-] + O (water) | nitration of the aromatic ring with nitric acid | -24.7 |
| NCc1cc(N)cc(Br)c1 + ClCl (chlorine) → NCc1cc(N)c(Cl)c(Br)c1 + Cl (hydrogen chloride) | chlorination of the aromatic ring | -28.4 |
| NCc1cc(N)cc(Br)c1 + ClCl (chlorine) → Nc1cc(Br)cc(C(N)Cl)c1 + Cl (hydrogen chloride) | chlorination of a saturated carbon | -33.8 |
| NCc1cc(N)cc(Br)c1 + ClCl (chlorine) → NCc1cc(Br)cc(N)c1Cl + Cl (hydrogen chloride) | chlorination of the aromatic ring | -30.5 |
| NCc1cc(N)cc(C=O)c1 + O (water) → NCc1cc(N)cc(C(O)O)c1 | hydration of the carbonyl group | -2.7 |
| NCc1cc(N)cc(C=O)c1 + CN (methylamine) → CN=Cc1cc(N)cc(CN)c1 + O (water) | imine formation with methylamine | -4.5 |
| NCc1cc(N)cc(C=O)c1 + C#N (hydrogen cyanide) → N#CC(O)c1cc(N)cc(CN)c1 | addition of hydrogen cyanide to the carbonyl group | -8.6 |
| NCc1cc(N)cc(C=O)c1 + OO (hydrogen peroxide) → NCc1cc(N)cc(C(=O)O)c1 + O (water) | oxidation of the C(=O)-H group with hydrogen peroxide | -86.9 |